Computed bond dissociation enthalpies (gas phase, 298.15 K, some bonds left out, ±2 kJ/mol)

**SC1CCN(Br)CC1**

| bond | radicals formed | bond dissociation enthalpy (kJ/mol) |
| --- | --- | --- |
| C-S | [SH] + BrN1CC[CH]CC1 | 313 |
| Br-N | SC1CC[N]CC1 + [Br] | 205 |
| S-H | [S]C1CCN(Br)CC1 + [H] | 368 |
| C-H | S[C]1CCN(Br)CC1 + [H] | 391 |
| C-H | SC1[CH]CN(Br)CC1 + [H] | 422 |

**SC1CCN(Cl)CC1**

| bond | radicals formed | bond dissociation enthalpy (kJ/mol) |
| --- | --- | --- |
| C-S | [SH] + ClN1CC[CH]CC1 | 313 |
| Cl-N | SC1CC[N]CC1 + [Cl] | 248 |
| S-H | [S]C1CCN(Cl)CC1 + [H] | 368 |
| C-H | S[C]1CCN(Cl)CC1 + [H] | 392 |
| C-H | SC1[CH]CN(Cl)CC1 + [H] | 418 |
| C-H | SC1C[CH]N(Cl)CC1 + [H] | 399 |

**SC1CCNCC1**

| bond | radicals formed | bond dissociation enthalpy (kJ/mol) |
| --- | --- | --- |
| C-S | [SH] + [CH]1CCNCC1 | 314 |
| S-H | [S]C1CCNCC1 + [H] | 367 |
| C-H | S[C]1CCNCC1 + [H] | 391 |
| C-H | SC1[CH]CNCC1 + [H] | 422 |
| C-H | SC1C[CH]NCC1 + [H] | 384 |
| N-H | SC1CC[N]CC1 + [H] | 400 |

**BrN1CCNCC1**

| bond | radicals formed | bond dissociation enthalpy (kJ/mol) |
| --- | --- | --- |
| Br-N | [Br] + C1CNCC[N]1 | 195 |
| C-H | BrN1C[CH]NCC1 + [H] | 385 |
| N-H | BrN1CC[N]CC1 + [H] | 394 |

**C#CN1CCN(F)CC1**

| bond | radicals formed | bond dissociation enthalpy (kJ/mol) |
| --- | --- | --- |
| C-N | [C]#C + FN1CC[N]CC1 | 478 |
| F-N | C#CN1CC[N]CC1 + [F] | 297 |
| C-H | [C]#CN1CCN(F)CC1 + [H] | 480 |
| C-H | C#CN1[CH]CN(F)CC1 + [H] | 395 |

**C#CN1CCN(N)CC1**

| bond | radicals formed | bond dissociation enthalpy (kJ/mol) |
| --- | --- | --- |
| C-N | [C]#C + NN1CC[N]CC1 | 482 |
| N-N | C#CN1CC[N]CC1 + [NH2] | 267 |
| C-H | [C]#CN1CCN(N)CC1 + [H] | 475 |
| C-H | C#CN1[CH]CN(N)CC1 + [H] | 394 |
| C-H | C#CN1C[CH]N(N)CC1 + [H] | 394 |
| N-H | C#CN1CCN([NH])CC1 + [H] | 344 |

**C#CN1CCN(S)CC1**

| bond | radicals formed | bond dissociation enthalpy (kJ/mol) |
| --- | --- | --- |
| C-N | [C]#C + SN1CC[N]CC1 | 481 |
| N-S | C#CN1CC[N]CC1 + [SH] | 262 |
| C-H | [C]#CN1CCN(S)CC1 + [H] | 477 |
| C-H | C#CN1[CH]CN(S)CC1 + [H] | 396 |
| C-H | C#CN1C[CH]N(S)CC1 + [H] | 397 |
| S-H | C#CN1CCN([S])CC1 + [H] | 298 |

**C=CN1CCN(C)CC1**

| bond | radicals formed | bond dissociation enthalpy (kJ/mol) |
| --- | --- | --- |
| C-N | [CH]=C + CN1CC[N]CC1 | 407 |
| C-N | C=CN1CC[N]CC1 + [CH3] | 340 |
| C-H | [CH]=CN1CCN(C)CC1 + [H] | 470 |
| C-H | C=[C]N1CCN(C)CC1 + [H] | 449 |
| C-H | C=CN1[CH]CN(C)CC1 + [H] | 386 |
| C-H | C=CN1C[CH]N(C)CC1 + [H] | 390 |
| C-H | [CH2]N1CCN(C=C)CC1 + [H] | 390 |